Bonds broken and formed (computed, gas phase, 298.15 K, bond dissociation enthalpies in kcal/mol, machine-learned potential, ±0.5 kcal/mol)

NCCNc1cccc(CN)c1 + [H][H] (hydrogen) → NCc1ccccc1 (aminomethylbenzene) + NCCN; broken C-N in NCCNc1cccc(CN)c1 101.2, H-H in [H][H] (hydrogen) 104.1; formed C-H in NCc1ccccc1 (aminomethylbenzene) 112.5, N-H in NCCN 99.4; ΔH 205.3 - 211.9 = -6.6 kcal/mol